Computed isomers (gas phase, 298.15 K, ±0.011 eV):

C10H16O3:

isomer: ΔH relative to the lowest isomer listed (eV)
O=C(O)C[C@@H]1C=CCC[C@@H]1CCO: 0.026
O=C(O)C[C@@H]1C=CCC[C@H]1CCO: 0.000

C12H12F3NO2:

C=C(CO/C=C\OC(F)(F)F)c1ccc(N)cc1: 0.014
C=C(CO/C=C/OC(F)(F)F)c1ccc(N)cc1: 0.000